## Bond dissociation enthalpies, computed (gas phase, 298.15 K, machine-learned potential, ±2 kJ/mol)

### C#Cc1cc(F)cc(NC(C)=O)c1

bond,radicals formed,bond dissociation enthalpy (kJ/mol)
C-C,[C]#C + CC(=O)Nc1c[c]cc(F)c1,584
C-F,C#Cc1c[c]cc(NC(C)=O)c1 + [F] (fluorine atom),528
C-N,C#Cc1c[c]cc(F)c1 + CC([NH])=O,461
C-N,C#Cc1cc([NH])cc(F)c1 + C[C]=O (acetyl radical),352
C-C,C#Cc1cc(F)cc(N[C]=O)c1 + [CH3] (methyl radical),370
C-H,[C]#Cc1cc(F)cc(NC(C)=O)c1 + [H] (hydrogen atom),550
C-H,C#Cc1[c]c(F)cc(NC(C)=O)c1 + [H] (hydrogen atom),491
C-H,C#Cc1cc(F)[c]c(NC(C)=O)c1 + [H] (hydrogen atom),484
N-H,C#Cc1cc(F)cc([N]C(C)=O)c1 + [H] (hydrogen atom),409
C-H,C#Cc1cc(F)cc(NC([CH2])=O)c1 + [H] (hydrogen atom),410
C-H,C#Cc1[c]c(NC(C)=O)cc(F)c1 + [H] (hydrogen atom),482

### COC(=O)CC(=O)C=CCc1ccccc1

bond,radicals formed,bond dissociation enthalpy (kJ/mol)
C-O,[CH3] (methyl radical) + [O]C(=O)CC(=O)C=CCc1ccccc1,373
C-O,C[O] (methoxy radical) + O=[C]CC(=O)C=CCc1ccccc1,422
C-C,CO[C]=O + [CH2]C(=O)C=CCc1ccccc1,362
C-C,[CH2]C(=O)OC + O=[C]C=CCc1ccccc1,328
C-C,COC(=O)C[C]=O + [CH]=CCc1ccccc1,414
C-C,[CH]=CC(=O)CC(=O)OC + [CH2]c1ccccc1 (benzyl radical),378
C-C,[CH2]C=CC(=O)CC(=O)OC + [c]1ccccc1 (phenyl radical),362
C-H,[CH2]OC(=O)CC(=O)C=CCc1ccccc1 + [H] (hydrogen atom),420
C-H,COC(=O)[CH]C(=O)C=CCc1ccccc1 + [H] (hydrogen atom),392
C-H,COC(=O)CC(=O)[C]=CCc1ccccc1 + [H] (hydrogen atom),457
C-H,COC(=O)CC(=O)C=[C]Cc1ccccc1 + [H] (hydrogen atom),448
C-H,COC(=O)CC(=O)C=C[CH]c1ccccc1 + [H] (hydrogen atom),336
C-H,COC(=O)CC(=O)C=CCc1[c]cccc1 + [H] (hydrogen atom),471
C-H,COC(=O)CC(=O)C=CCc1c[c]ccc1 + [H] (hydrogen atom),471
C-H,COC(=O)CC(=O)C=CCc1cc[c]cc1 + [H] (hydrogen atom),473